**Isomers of C10H18 (calculated, isolated molecules, 298.15 K, machine-learned potential, ±0.2 kcal/mol)**

| isomer | enthalpy above the lowest of these (kcal/mol) |
| --- | --- |
| C[C@@H]1CCC[C@@H](C2CC2)C1 | 1.5 |
| C[C@@H]1CCC[C@H](C2CC2)C1 | 0.0 |